Computed bond dissociation enthalpies of CCc1cc(F)no1 (isolated molecules, 298.15 K, machine-learned potential, ±0.5 kcal/mol)

{"bond": "C-C", "radicals_formed": "[CH3] + [CH2]c1cc(F)no1", "bond_dissociation_enthalpy_kcal_per_mol": 78.1}
{"bond": "C-H", "radicals_formed": "C[CH]c1cc(F)no1 + [H]", "bond_dissociation_enthalpy_kcal_per_mol": 87.0}
{"bond": "C-H", "radicals_formed": "[CH2]Cc1cc(F)no1 + [H]", "bond_dissociation_enthalpy_kcal_per_mol": 102.5}
{"bond": "C-C", "radicals_formed": "[CH2]C + Fc1c[c]on1", "bond_dissociation_enthalpy_kcal_per_mol": 112.1}
{"bond": "C-H", "radicals_formed": "CCc1[c]c(F)no1 + [H]", "bond_dissociation_enthalpy_kcal_per_mol": 122.7}
{"bond": "C-F", "radicals_formed": "CCc1c[c]no1 + [F]", "bond_dissociation_enthalpy_kcal_per_mol": 127.2}